# Vibrations (calculated, isolated molecules, harmonic)

## CO[C@](O)(Cc1ccc(C#N)cc1)C1CCC1, C14H17NO2

Vibrational wavenumbers, cm⁻¹: 31, 43, 54, 83, 112, 123, 137, 152, 162, 208, 230, 267, 292, 314, 330, 379, 407, 412, 434, 440, 475, 549, 556, 565, 611, 655, 675, 716, 747, 776, 788, 834, 857, 858, 885, 898, 925, 947, 967, 977, 992, 1008, 1028, 1042, 1046, 1099, 1124, 1128, 1150, 1184, 1199, 1206, 1215, 1220, 1226, 1236, 1245, 1262, 1264, 1266, 1283, 1292, 1308, 1324, 1353, 1364, 1432, 1444, 1475, 1482, 1483, 1491, 1508, 1517, 1522, 1547, 1610, 1660, 2280, 3033, 3063, 3064, 3066, 3069, 3077, 3107, 3118, 3121, 3129, 3142, 3143, 3181, 3199, 3209, 3213, 3788
Zero-point energy: 7.756 eV
Entropy at 298.15 K (vibrations below 60 cm^-1 counted as 60): 535.4 J/(mol K)
Rotational constants (GHz): 1.289, 0.216, 0.202

## NN[C@H](C=O)C(=O)O, C3H6N2O3

Vibrational wavenumbers, cm⁻¹: 87, 117, 179, 235, 283, 317, 386, 438, 521, 564, 678, 754, 807, 809, 838, 990, 1016, 1037, 1120, 1194, 1244, 1281, 1323, 1337, 1400, 1448, 1509, 1664, 1759, 1830, 3024, 3035, 3466, 3494, 3519, 3593
Zero-point energy: 2.932 eV
Entropy at 298.15 K (vibrations below 60 cm^-1 counted as 60): 363.9 J/(mol K)
Rotational constants (GHz): 2.512, 2.190, 1.341